# Bonds broken and formed, calculated (gas phase, 298.15 K, bond dissociation enthalpies in kcal/mol, from a machine-learned potential, ±0.5 kcal/mol)

CC(=S)c1ccccc1 + Cl (hydrogen chloride) → CC(=S)Cl + c1ccccc1 (benzene)
Broken: C-C in CC(=S)c1ccccc1 99.0, Cl-H in Cl (hydrogen chloride) 103.0
Formed: C-Cl in CC(=S)Cl 79.4, C-H in c1ccccc1 (benzene) 112.6
ΔH = 202.0 - 192.0 = 10.0 kcal/mol